**Geometry (calculated, gas phase, Å, at the energy minimum)**

21
C10H8N2O
C 0.91 -0.01 1.42
C -0.30 0.25 -0.49
N -1.67 -0.43 -3.61
O 1.23 -3.50 0.52
C -0.55 2.12 1.03
C -1.41 2.71 0.11
N 0.37 -0.93 -0.55
H -2.40 2.55 -1.80
C -1.18 0.84 -1.42
C -1.73 2.08 -1.10
H 2.37 -2.30 1.80
C 0.02 0.88 0.73
H -0.32 2.62 1.96
H -1.85 3.67 0.33
H 0.50 -3.55 1.14
C -1.47 0.16 -2.64
H 0.29 -1.62 -1.28
C 1.11 -1.09 0.60
C 1.95 -2.30 0.79
H 2.78 -2.30 0.08
H 1.37 0.14 2.38

Structure: N#Cc1cccc2cc(CO)[nH]c12